Conformers of CSC[P@@](C)[C@@]12SCC[C@@H]1CCO[C@H]2NC(C)=O (calculated, gas phase, atoms numbered as in the SMILES, hydrogens last, machine-learned potential, ±0.1 kcal/mol)

conformer	shape	relative energy (kcal/mol)
1	C1-S2-C3-P4 145°; S2-C3-P4-C5 153°; C3-P4-C6-S7 170°; O13-C14-N15-C16 -99°; C14-N15-C16-C17 175°; P4 on C6 axial; S7 on C6 equatorial; C9 on C10 axial; N15 on C14 equatorial	0.00
2	C1-S2-C3-P4 -73°; S2-C3-P4-C5 156°; C3-P4-C6-S7 180°; O13-C14-N15-C16 -96°; C14-N15-C16-C17 172°	1.57
3	C1-S2-C3-P4 -73°; S2-C3-P4-C5 157°; C3-P4-C6-S7 180°; O13-C14-N15-C16 -99°; C14-N15-C16-C17 168°	1.60
4	C1-S2-C3-P4 144°; S2-C3-P4-C5 151°; C3-P4-C6-S7 180°; O13-C14-N15-C16 -94°; C14-N15-C16-C17 168°	1.98